**Vibrations of N[C@H]1CCC[C@H]1c1ccccc1, C11H15N (calculated, isolated molecules, harmonic)**

Vibrational wavenumbers, cm⁻¹: 33, 45, 97, 116, 231, 262, 304, 309, 364, 402, 414, 520, 614, 632, 644, 708, 713, 763, 777, 822, 860, 870, 891, 910, 928, 941, 975, 990, 1005, 1014, 1020, 1045, 1055, 1056, 1096, 1127, 1172, 1188, 1199, 1207, 1219, 1240, 1272, 1296, 1308, 1321, 1338, 1345, 1348, 1369, 1397, 1409, 1485, 1488, 1492, 1517, 1534, 1629, 1652, 1654, 2992, 3020, 3051, 3065, 3076, 3091, 3111, 3131, 3167, 3180, 3189, 3200, 3207, 3496, 3582
Zero-point energy: 6.521 eV
Entropy at 298.15 K (vibrations below 60 cm^-1 counted as 60): 426.0 J/(mol K)
Rotational constants (GHz): 2.229, 0.559, 0.548